Calculated electron affinities of radicals (isolated molecules, 298.15 K, ±0.02 eV)

radical	anion	electron affinity (eV)
O=C1[CH]C(CF)CC=C1	O=C1C=CCC(CF)[CH-]1	2.014
O=C1[CH]C(F)CC=C1	O=C1C=CCC(F)[CH-]1	2.250
[O]C1CC=CC(=O)C1	O=C1C=CCC([O-])C1	2.485
O=C1[CH]C(O)CC=C1	O=C1C=CCC(O)[CH-]1	2.144
O=C1[CH]C(Oc2ccccc2)CC=C1	O=C1C=CCC(Oc2ccccc2)[CH-]1	2.249
O=C1C=CCC([S])C1	O=C1C=CCC([S-])C1	2.524
O=C1[CH]C(S)CC=C1	O=C1C=CCC(S)[CH-]1	2.057